**Isomers, calculated (gas phase, 298.15 K)**

C13H15N3O (±0.03 eV):

isomer,enthalpy above the lowest of these (eV)
O=C(Nc1cccc2[nH]cnc12)C1CCCC1,0.000
c1cc2c(c(CNc3ccno3)c1)CNCC2,2.612
c1cncc(OCCCCc2ccnnc2)c1,2.668

C19H33N3O2 (±0.015 eV):

isomer,enthalpy above the lowest of these (eV)
CN[C@H]1NC[C@H]2C[C@](C)(C(C)C)[C@@H](C(=O)C3CCC3)[C@@H](/C=N/O)[C@@H]21,0.000
CN[C@H]1NC[C@H]2C[C@](C)(C(C)C)[C@@H](C(=O)C3CCC3)[C@H](/C=N/O)[C@@H]21,0.162
CN[C@H]1NC[C@H]2C[C@@](C)(C(C)C)[C@H](C(=O)C3CCC3)[C@H](/C=N\O)[C@@H]21,0.243
CN[C@H]1NC[C@H]2C[C@](C)(C(C)C)[C@@H](C(=O)C3CCC3)[C@@H](/C=N\O)[C@H]21,0.365

C6H9NO3 (±0.02 eV):

isomer,enthalpy above the lowest of these (eV)
C#CCN[C@H](OC)C(=O)O,0.000
C#C[C@H](NCOC)C(=O)O,0.030
C#CN[C@H](COC)C(=O)O,0.059
C#C[C@H](N)C(=O)OCOC,0.155

C7H10ClNO (±0.009 eV):

isomer,enthalpy above the lowest of these (eV)
C=C[C@H](C=O)N/C=C/CCl,0.000
C=C[C@H](C=O)N/C=C\CCl,0.068

C13H12FN (±0.011 eV):

isomer,enthalpy above the lowest of these (eV)
C#C/C=C\N[C@H](C=C)c1ccc(F)cc1,0.000
C#C/C=C/N[C@H](C=C)c1ccc(F)cc1,0.070

C8H11NO2S (±0.01 eV):

isomer,enthalpy above the lowest of these (eV)
C#C[C@H]1CSC[C@]1(O)C(=O)CN,0.000
C#C[C@H]1CSC[C@@]1(O)C(=O)CN,0.035

C12H21NO (±0.01 eV):

isomer,enthalpy above the lowest of these (eV)
CC[C@]12CCC[C@H]1NC[C@H]1[C@@H](O)C[C@H]12,0.000
CC[C@]12CCC[C@H]1NC[C@H]1[C@H](O)C[C@H]12,0.102
CC[C@]12CCC[C@H]1NC[C@@H]1[C@@H](O)C[C@H]12,0.308
CC[C@]12CCC[C@H]1NC[C@H]1[C@@H](O)C[C@@H]12,0.488

C9H13NO2Si (±0.02 eV):

isomer,enthalpy above the lowest of these (eV)
CC(=O)O[SiH2]Cc1ccc(N)cc1,0.000
C[Si](C)(CC(=O)O)c1ccccn1,0.345
C[Si](C)(C)c1ncccc1C(=O)O,0.466
CC(=O)NC[SiH2]Oc1ccccc1,0.517
CC(=O)CO[SiH2]c1ccc(N)cc1,0.935
CC(=O)N[SiH2]COc1ccccc1,1.169
Nc1ccc(C[C@H]([SiH3])C(=O)O)cc1,1.364
COC(=O)C[SiH2]c1ccc(N)cc1,1.419
C[Si](C)(C)c1cccc([N+](=O)[O-])c1,3.410
COc1ccc(/C(C[SiH3])=N/O)cc1,3.956
COc1ccc(C/C([SiH3])=N/O)cc1,4.189
O=[N+]([O-])c1ccc(CCC[SiH3])cc1,4.695